Isomers of C12H13NO3, calculated (gas phase, 298.15 K, ±0.011 eV):

isomer: enthalpy above the lowest of these (eV)
- C=CO[C@H](/C=C/[N+](=O)[O-])c1ccc(C)cc1: 0.000
- C=CO[C@H](/C=C\[N+](=O)[O-])c1ccc(C)cc1: 0.090